## Computed effects of one substituent (isolated molecules, 298.15 K, from a machine-learned potential, ±2 kJ/mol)

### Bond dissociation enthalpy

substituent: molecule; product; bond dissociation enthalpy (kJ/mol)
chloro: CC(=O)c1cccc(CCCl)c1; CC(=O)c1c[c]ccc1 + [CH2]CCl; 430
trifluoromethyl: CC(=O)c1cccc(CCC(F)(F)F)c1; CC(=O)c1c[c]ccc1 + [CH2]CC(F)(F)F; 433
fluoro: CC(=O)c1cccc(CCF)c1; CC(=O)c1c[c]ccc1 + [CH2]CF; 434
nitro: CC(=O)c1cccc(CC[N+](=O)[O-])c1; CC(=O)c1c[c]ccc1 + [CH2]C[N+](=O)[O-]; 437
acetamido: CC(=O)NCCc1cccc(C(C)=O)c1; [CH2]CNC(C)=O + CC(=O)c1c[c]ccc1; 440

substituent: molecule; product; bond dissociation enthalpy (kJ/mol)
aminomethyl: CN(C)c1cccnc1CN; CN(C)c1c[c]cnc1CN + [H]; 471
ethyl: CCc1ncccc1N(C)C; CCc1nc[c]cc1N(C)C + [H]; 471
carbamoyl: CN(C)c1cccnc1C(N)=O; CN(C)c1c[c]cnc1C(N)=O + [H]; 471
amino: CN(C)c1cccnc1N; CN(C)c1c[c]cnc1N + [H]; 476
acetamido: CC(=O)Nc1ncccc1N(C)C; CC(=O)Nc1nc[c]cc1N(C)C + [H]; 476

### Deprotonation enthalpy

substituent: molecule; product; deprotonation enthalpy (kJ/mol)
chloromethyl: O=CCC(O)CCl; O=C[CH-]C(O)CCl; 1457
dimethylphosphino: CP(C)C(O)CC=O; CP(C)C(O)[CH-]C=O; 1457
phenyl: O=CCC(O)c1ccccc1; O=C[CH-]C(O)c1ccccc1; 1467
4-methylphenyl: Cc1ccc(C(O)CC=O)cc1; Cc1ccc(C(O)[CH-]C=O)cc1; 1470
cyclopropyl: O=CCC(O)C1CC1; O=C[CH-]C(O)C1CC1; 1480